One bond to hydrogen stretched or pressed, calculated positions (Å) and forces (eV/Å, ±0.009). Atoms in the order of the SMILES, hydrogens last

molecule,bond,relaxed length (Å),length (Å),"force on H, away from its neighbour (eV/Å)",energy above the relaxed shape (eV)
C[Si](C)(C)[C@H]1O[C@H]1Br,C7–H19,1.08,1.29,-4.06,0.54
FC(F)[C@H]1CCC=C1Oc1ccccc1,C6–H21,1.09,1.20,-2.58,0.16

# C[Si](C)(C)[C@H]1O[C@H]1Br

19
positions, forces
C -1.24 -1.46 0.04 -0.01 0.00 -0.01
Si 0.25 -0.36 -0.10 0.03 -0.03 0.00
C 1.28 -0.85 -1.58 -0.02 0.03 -0.01
C 1.30 -0.38 1.44 0.01 0.01 0.00
C -0.29 1.42 -0.44 0.09 0.11 0.01
O -1.69 1.66 -0.84 -0.03 0.15 0.20
C -1.23 2.22 0.34 0.03 3.74 0.05
Br -1.99 1.57 1.99 0.03 0.08 -0.09
H -1.82 -1.24 0.93 -0.01 0.00 0.01
H -1.89 -1.34 -0.83 0.00 0.00 0.00
H -0.92 -2.51 0.08 0.00 0.00 0.00
H 2.14 -0.20 -1.70 0.00 -0.01 0.00
H 0.69 -0.81 -2.50 0.00 0.00 0.01
H 1.65 -1.88 -1.47 0.01 -0.01 0.01
H 1.70 -1.38 1.62 0.00 -0.01 0.00
H 0.72 -0.09 2.32 -0.01 0.00 0.01
H 2.14 0.31 1.35 0.00 0.00 -0.01
H 0.39 2.03 -1.04 0.00 -0.01 0.01
H -1.18 3.51 0.39 -0.13 -4.05 -0.18

# FC(F)[C@H]1CCC=C1Oc1ccccc1

27
positions, forces
F 1.51 -0.66 -2.74 -0.01 0.00 -0.01
C 2.39 -0.64 -1.71 -0.02 0.01 0.00
F 3.63 -0.52 -2.25 0.00 0.00 0.00
C 2.11 0.53 -0.79 0.01 0.00 -0.01
C 1.99 1.87 -1.54 -0.01 0.07 0.02
C 0.48 2.18 -1.62 -0.44 2.22 0.41
C -0.13 1.28 -0.58 0.00 0.08 0.00
C 0.77 0.40 -0.14 0.02 0.00 0.00
O 0.65 -0.63 0.75 -0.01 0.01 -0.02
C -0.63 -0.89 1.21 -0.01 0.01 0.05
C -1.58 -1.44 0.37 -0.03 -0.01 0.04
C -2.84 -1.75 0.87 0.04 0.02 0.02
C -3.13 -1.51 2.21 -0.03 -0.02 -0.02
C -2.17 -0.96 3.05 0.01 0.01 0.00
C -0.91 -0.64 2.55 0.00 -0.02 -0.05
H 2.34 -1.60 -1.20 0.01 0.00 0.00
H 2.91 0.54 -0.05 0.00 0.00 0.01
H 2.46 1.84 -2.52 -0.01 0.01 0.00
H 2.49 2.65 -0.96 0.01 -0.01 0.00
H 0.08 1.94 -2.61 -0.01 0.12 0.05
H 0.25 3.34 -1.41 0.47 -2.50 -0.46
H -1.16 1.32 -0.27 -0.01 0.01 0.00
H -1.33 -1.63 -0.67 0.01 -0.01 -0.03
H -3.58 -2.18 0.22 -0.01 -0.01 -0.01
H -4.11 -1.75 2.60 0.02 0.00 -0.01
H -2.39 -0.77 4.09 0.00 0.00 0.02
H -0.14 -0.22 3.18 0.01 0.01 0.01